## Bond dissociation enthalpy by substituent, computed (isolated molecules, 298.15 K, machine-learned potential, ±0.5 kcal/mol)

substituent: molecule | product | bond dissociation enthalpy (kcal/mol)
- fluoro: CN(CC(=O)O)C(=O)CF | [CH2]N(CC(=O)O)C(=O)CF + [H] | 94.3
- 2-hydroxyethyl: CN(CC(=O)O)C(=O)CCCO | [CH2]N(CC(=O)O)C(=O)CCCO + [H] | 94.5
- acetyl: CC(=O)CC(=O)N(C)CC(=O)O | [CH2]N(CC(=O)O)C(=O)CC(C)=O + [H] | 93.9
- methyl: CCC(=O)N(C)CC(=O)O | [CH2]N(CC(=O)O)C(=O)CC + [H] | 93.3
- cyclopropyl: CN(CC(=O)O)C(=O)CC1CC1 | [CH2]N(CC(=O)O)C(=O)CC1CC1 + [H] | 93.3
- methylsulfonyl: CN(CC(=O)O)C(=O)CS(C)(=O)=O | [CH2]N(CC(=O)O)C(=O)CS(C)(=O)=O + [H] | 94.8
- phenyl: CN(CC(=O)O)C(=O)Cc1ccccc1 | [CH2]N(CC(=O)O)C(=O)Cc1ccccc1 + [H] | 93.9
- aminomethyl: CN(CC(=O)O)C(=O)CCN | [CH2]N(CC(=O)O)C(=O)CCN + [H] | 93.4
- ethyl: CCCC(=O)N(C)CC(=O)O | [CH2]N(CC(=O)O)C(=O)CCC + [H] | 93.3
- methylthio: CSCC(=O)N(C)CC(=O)O | [CH2]N(CC(=O)O)C(=O)CSC + [H] | 94.0
- hydroxymethyl: CN(CC(=O)O)C(=O)CCO | [CH2]N(CC(=O)O)C(=O)CCO + [H] | 94.7
- ethynyl: C#CCC(=O)N(C)CC(=O)O | C#CCC(=O)N([CH2])CC(=O)O + [H] | 93.9